# Enthalpies of isomers of C18H20N4O (computed, gas phase, 298.15 K, machine-learned potential, ±0.3 kcal/mol)

| isomer | relative enthalpy (kcal/mol) |
| --- | --- |
| N#C[C@H]1C[C@@H](/C=C\N=C\c2cnc3c(c2)[C@@H]2NCC[C@H]2OC3)C1 | 0.0 |
| N#C[C@H]1C[C@@H](/C=C/N=C\c2cnc3c(c2)[C@@H]2NCC[C@H]2OC3)C1 | 6.1 |
| N#C[C@H]1C[C@H](/C=C/N=C\c2cnc3c(c2)[C@@H]2NCC[C@@H]2OC3)C1 | 1.9 |
| N#C[C@H]1C[C@H](/C=C/N=C\c2cnc3c(c2)[C@@H]2NCC[C@H]2OC3)C1 | 8.5 |